Geometry and vibrations, computed (isolated molecules, Å, at the energy minimum)

**C=C[C@@H]1CC[C@](C=O)(C(F)(F)F)C[C@H]1C(=O)Nc1ccccc1, C17H18F3NO2**

41
C=C[C@@H]1CC[C@](C=O)(C(F)(F)F)C[C@H]1C(=O)Nc1ccccc1 C17H18F3NO2
C -2.677 1.374 2.056
C -1.951 1.314 0.940
C -1.883 0.152 -0.010
C -2.870 -0.962 0.309
C -2.791 -2.082 -0.722
C -1.374 -2.672 -0.879
C -1.426 -3.564 -2.124
O -1.115 -3.182 -3.221
C -1.013 -3.588 0.280
F -1.946 -4.530 0.479
F 0.139 -4.230 0.034
F -0.857 -2.949 1.445
C -0.343 -1.560 -1.072
C -0.451 -0.412 -0.064
C 0.506 0.685 -0.508
O 0.361 1.255 -1.573
N 1.508 0.954 0.379
C 2.529 1.919 0.288
C 2.729 2.719 -0.837
C 3.769 3.643 -0.833
C 4.607 3.782 0.266
C 4.402 2.980 1.383
C 3.370 2.054 1.395
H -3.315 0.561 2.374
H -2.656 2.255 2.681
H -1.337 2.168 0.672
H -2.094 0.532 -1.016
H -2.683 -1.353 1.310
H -3.884 -0.560 0.309
H -3.065 -1.679 -1.700
H -3.502 -2.875 -0.490
H -1.824 -4.580 -1.969
H -0.497 -1.150 -2.070
H 0.663 -1.982 -1.059
H -0.182 -0.755 0.937
H 1.485 0.432 1.238
H 2.080 2.614 -1.689
H 3.920 4.261 -1.707
H 5.409 4.506 0.253
H 5.043 3.073 2.248
H 3.211 1.431 2.267

Harmonic vibrations (cm^-1): 9, 22, 26, 43, 59, 62, 67, 95, 130, 136, 165, 192, 212, 229, 239, 258, 274, 292, 312, 321, 348, 379, 395, 412, 433, 455, 479, 517, 531, 549, 568, 589, 594, 598, 625, 663, 698, 703, 745, 767, 772, 788, 816, 846, 855, 878, 912, 922, 940, 945, 974, 985, 995, 1006, 1011, 1016, 1028, 1034, 1051, 1058, 1101, 1104, 1111, 1127, 1152, 1172, 1174, 1180, 1200, 1202, 1214, 1238, 1241, 1266, 1290, 1312, 1329, 1331, 1335, 1349, 1356, 1364, 1386, 1398, 1404, 1419, 1436, 1460, 1474, 1491, 1503, 1508, 1534, 1568, 1646, 1654, 1690, 1750, 1786, 2962, 3015, 3041, 3050, 3057, 3064, 3093, 3102, 3114, 3141, 3156, 3165, 3188, 3197, 3211, 3241, 3257, 3633
Zero-point energy: 855.1 kJ/mol
Entropy at 298.15 K (vibrations below 60 cm^-1 counted as 60): 635.5 J/(mol K)
Rotational constants (GHz): 0.454, 0.133, 0.125

**C=C[C@@H]1CC[C@@H](CC2NCCCN2)CN1, C12H23N3**

38
C=C[C@@H]1CC[C@@H](CC2NCCCN2)CN1 C12H23N3
C 1.516 4.488 -2.512
C 0.447 3.693 -2.536
C 0.247 2.476 -1.687
C -0.886 2.694 -0.682
C -1.095 1.451 0.175
C 0.215 1.044 0.847
C 0.104 -0.169 1.777
C 0.141 -1.553 1.146
N 0.216 -2.546 2.216
C 0.191 -3.910 1.695
C -0.974 -4.166 0.744
C -0.980 -3.095 -0.341
N -0.951 -1.736 0.195
C 1.288 0.871 -0.219
N 1.455 2.120 -0.958
H 2.341 4.301 -1.840
H 1.576 5.353 -3.157
H -0.373 3.922 -3.209
H -0.068 1.652 -2.352
H -1.801 2.950 -1.220
H -0.616 3.548 -0.056
H -1.447 0.628 -0.449
H -1.860 1.641 0.933
H 0.530 1.889 1.468
H -0.819 -0.084 2.364
H 0.926 -0.144 2.495
H 1.065 -1.672 0.570
H -0.571 -2.409 2.843
H 1.132 -4.072 1.162
H 0.176 -4.604 2.536
H -0.898 -5.161 0.301
H -1.915 -4.125 1.301
H -0.092 -3.214 -0.969
H -1.847 -3.194 -0.993
H -1.829 -1.542 0.667
H 0.994 0.043 -0.882
H 2.243 0.614 0.242
H 2.217 2.020 -1.617

Harmonic vibrations (cm^-1): 38, 58, 66, 97, 136, 151, 221, 229, 248, 255, 272, 312, 336, 363, 424, 443, 467, 476, 499, 507, 574, 603, 651, 684, 758, 779, 804, 807, 847, 864, 876, 899, 934, 941, 946, 956, 968, 972, 1004, 1018, 1026, 1050, 1063, 1078, 1096, 1117, 1127, 1143, 1151, 1171, 1176, 1178, 1201, 1225, 1252, 1256, 1265, 1296, 1308, 1318, 1325, 1343, 1346, 1354, 1367, 1372, 1375, 1392, 1392, 1393, 1406, 1412, 1421, 1453, 1470, 1479, 1482, 1485, 1490, 1495, 1501, 1503, 1508, 1513, 1690, 2897, 2954, 2995, 3016, 3017, 3022, 3024, 3026, 3028, 3035, 3062, 3073, 3077, 3078, 3088, 3091, 3092, 3145, 3158, 3245, 3477, 3480, 3510
Zero-point energy: 918.4 kJ/mol
Entropy at 298.15 K (vibrations below 60 cm^-1 counted as 60): 497.9 J/(mol K)
Rotational constants (GHz): 1.577, 0.252, 0.246

**C=C[C@@H]1CC[C@@](CF)(OCC[N+](=O)[O-])C1, C10H16FNO3**

31
C=C[C@@H]1CC[C@@](CF)(OCC[N+](=O)[O-])C1 C10H16FNO3
C -2.028 0.062 3.607
C -1.644 0.836 2.593
C -0.828 0.377 1.430
C 0.504 1.155 1.272
C 0.680 1.426 -0.237
C -0.389 0.567 -0.923
C -0.761 1.101 -2.287
F -1.729 0.303 -2.875
O 0.022 -0.802 -0.990
C 1.022 -1.113 -1.929
C 1.678 -2.379 -1.447
N 2.334 -2.139 -0.122
O 3.007 -1.125 -0.005
O 2.168 -2.977 0.746
C -1.531 0.579 0.081
H -2.617 0.453 4.423
H -1.757 -0.985 3.642
H -1.929 1.885 2.588
H -0.610 -0.684 1.548
H 1.334 0.578 1.672
H 0.465 2.092 1.828
H 1.683 1.190 -0.588
H 0.492 2.477 -0.466
H 0.096 1.128 -2.962
H -1.165 2.109 -2.189
H 0.592 -1.293 -2.919
H 1.771 -0.323 -2.006
H 0.961 -3.175 -1.284
H 2.469 -2.704 -2.120
H -2.278 -0.180 -0.138
H -2.012 1.561 0.055

Harmonic vibrations (cm^-1): 26, 28, 42, 56, 75, 86, 94, 153, 182, 214, 275, 301, 317, 340, 345, 369, 431, 443, 499, 535, 613, 622, 669, 695, 700, 777, 804, 859, 892, 896, 935, 946, 965, 981, 991, 1006, 1018, 1021, 1057, 1077, 1094, 1126, 1146, 1157, 1161, 1204, 1238, 1244, 1260, 1268, 1286, 1292, 1321, 1322, 1330, 1342, 1353, 1371, 1379, 1407, 1420, 1435, 1466, 1472, 1477, 1486, 1507, 1516, 1520, 1619, 1694, 3022, 3035, 3045, 3054, 3062, 3070, 3083, 3101, 3105, 3108, 3120, 3123, 3128, 3146, 3181, 3237
Zero-point energy: 681.1 kJ/mol
Entropy at 298.15 K (vibrations below 60 cm^-1 counted as 60): 525.9 J/(mol K)
Rotational constants (GHz): 0.638, 0.489, 0.334

**C=C[C@@H]1CC[C@](CF)(OCC[N+](=O)[O-])C1, C10H16FNO3**

31
C=C[C@@H]1CC[C@](CF)(OCC[N+](=O)[O-])C1 C10H16FNO3
C 0.077 -3.917 -0.745
C 0.299 -2.610 -0.614
C -0.755 -1.557 -0.727
C -0.521 -0.568 -1.880
C -1.331 0.651 -1.457
C -0.986 0.795 0.022
C -2.016 1.564 0.818
F -2.129 2.861 0.347
O 0.280 1.464 0.028
C 0.807 1.803 1.287
C 2.292 1.966 1.095
N 2.888 0.668 0.647
O 3.652 0.696 -0.302
O 2.578 -0.335 1.274
C -0.846 -0.655 0.530
H -0.916 -4.298 -0.944
H 0.879 -4.636 -0.661
H 1.304 -2.252 -0.410
H -1.720 -2.044 -0.885
H 0.537 -0.307 -1.939
H -0.823 -0.981 -2.840
H -2.399 0.443 -1.555
H -1.104 1.563 -2.003
H -1.755 1.619 1.876
H -2.987 1.080 0.720
H 0.618 1.027 2.031
H 0.393 2.749 1.649
H 2.527 2.685 0.318
H 2.791 2.223 2.026
H -1.688 -0.947 1.160
H 0.055 -0.749 1.134

Harmonic vibrations (cm^-1): 19, 38, 44, 64, 80, 92, 130, 163, 196, 219, 285, 306, 314, 341, 362, 370, 428, 458, 512, 533, 576, 620, 677, 696, 706, 772, 817, 866, 890, 896, 926, 932, 968, 980, 993, 1019, 1027, 1034, 1052, 1065, 1093, 1114, 1127, 1152, 1161, 1214, 1241, 1243, 1254, 1284, 1289, 1299, 1304, 1318, 1328, 1340, 1363, 1372, 1382, 1407, 1419, 1434, 1466, 1472, 1480, 1486, 1503, 1512, 1519, 1618, 1694, 3020, 3032, 3043, 3050, 3056, 3057, 3076, 3102, 3105, 3108, 3115, 3132, 3134, 3144, 3181, 3235
Zero-point energy: 681.5 kJ/mol
Entropy at 298.15 K (vibrations below 60 cm^-1 counted as 60): 519.4 J/(mol K)
Rotational constants (GHz): 0.580, 0.572, 0.338